# Electron affinities of radicals (calculated, isolated molecules, 298.15 K, from a machine-learned potential, ±0.02 eV)

radical: anion, electron affinity (eV)
CCCC(C)C[NH]: CCCC(C)C[NH-], 0.767
CN(C)C(C[NH])CC(C)(C)C: CN(C)C(C[NH-])CC(C)(C)C, 0.909
CCCC(C[NH])C1CO1: CCCC(C[NH-])C1CO1, 1.013
CCCC(C[NH])SC: CCCC(C[NH-])SC, 1.041
CCC(Cl)C[NH]: CCC(Cl)C[NH-], 1.233
CCCC(C[NH])c1ccc(C(F)(F)F)cc1: CCCC(C[NH-])c1ccc(C(F)(F)F)cc1, 1.331